**Calculated vibrations (isolated molecules, harmonic)**

CN(C)CO[C@@H]1C[C@H](F)C[C@H](Cl)O1, C8H15ClFNO2

Vibrational wavenumbers, cm⁻¹: 39, 60, 76, 106, 119, 155, 188, 233, 245, 255, 291, 321, 346, 393, 403, 422, 445, 496, 557, 602, 662, 679, 799, 852, 862, 875, 928, 942, 991, 1018, 1027, 1054, 1076, 1095, 1105, 1115, 1124, 1127, 1187, 1204, 1228, 1242, 1280, 1299, 1347, 1354, 1365, 1385, 1390, 1396, 1406, 1413, 1431, 1444, 1446, 1459, 1471, 1474, 1488, 1501, 1512, 1519, 1529, 2994, 2999, 3011, 3017, 3044, 3057, 3071, 3080, 3086, 3101, 3120, 3125, 3128, 3128, 3132
Zero-point energy: 148.6 kcal/mol
Entropy at 298.15 K (vibrations below 60 cm^-1 counted as 60): 481.6 J/(mol K)
Rotational constants (GHz): 1.038, 0.521, 0.462

CN(C)CO[C@@H]1CCC[C@@H](C(F)(F)F)C1, C10H18F3NO

Vibrational wavenumbers, cm⁻¹: 11, 40, 48, 68, 112, 140, 168, 191, 230, 240, 249, 260, 288, 306, 367, 395, 404, 438, 445, 469, 513, 558, 564, 578, 667, 720, 796, 842, 867, 876, 900, 915, 928, 995, 1020, 1052, 1058, 1063, 1076, 1079, 1110, 1117, 1122, 1133, 1171, 1178, 1194, 1197, 1237, 1245, 1275, 1289, 1316, 1336, 1346, 1352, 1363, 1366, 1382, 1388, 1391, 1403, 1431, 1436, 1443, 1472, 1485, 1488, 1492, 1495, 1501, 1511, 1513, 1520, 1529, 2985, 2988, 2995, 3000, 3032, 3034, 3040, 3050, 3052, 3070, 3078, 3082, 3086, 3090, 3102, 3112, 3119, 3122
Zero-point energy: 177.5 kcal/mol
Entropy at 298.15 K (vibrations below 60 cm^-1 counted as 60): 517.8 J/(mol K)
Rotational constants (GHz): 0.962, 0.313, 0.282

CN(C)COCC(C)(C)c1nnc(Cl)s1, C9H16ClN3OS

Vibrational wavenumbers, cm⁻¹: 19, 29, 39, 78, 90, 112, 154, 185, 198, 222, 230, 239, 250, 267, 279, 288, 305, 344, 356, 400, 437, 445, 463, 505, 585, 610, 613, 658, 680, 768, 857, 874, 954, 967, 989, 1022, 1043, 1058, 1076, 1077, 1095, 1114, 1118, 1123, 1126, 1194, 1211, 1239, 1259, 1272, 1325, 1354, 1367, 1388, 1402, 1420, 1444, 1445, 1454, 1473, 1486, 1488, 1489, 1492, 1501, 1506, 1513, 1514, 1520, 1527, 1531, 2972, 2992, 2994, 3002, 3014, 3038, 3045, 3050, 3082, 3083, 3116, 3121, 3123, 3125, 3136, 3148
Zero-point energy: 159.0 kcal/mol
Entropy at 298.15 K (vibrations below 60 cm^-1 counted as 60): 546.8 J/(mol K)
Rotational constants (GHz): 0.621, 0.330, 0.234

CN(C)COc1cc(NOC(F)F)c(F)[nH]1, C8H12F3N3O2

Vibrational wavenumbers, cm⁻¹: 23, 34, 42, 65, 79, 85, 135, 159, 174, 223, 246, 252, 271, 326, 330, 346, 401, 413, 434, 514, 531, 538, 560, 603, 620, 649, 692, 701, 728, 799, 816, 854, 872, 1003, 1012, 1042, 1067, 1081, 1091, 1112, 1126, 1128, 1153, 1171, 1200, 1211, 1219, 1254, 1309, 1333, 1368, 1381, 1412, 1420, 1437, 1443, 1474, 1485, 1495, 1501, 1512, 1515, 1518, 1523, 1626, 1675, 2965, 2969, 2993, 3068, 3085, 3096, 3133, 3144, 3146, 3278, 3523, 3582
Zero-point energy: 135.5 kcal/mol
Entropy at 298.15 K (vibrations below 60 cm^-1 counted as 60): 537.1 J/(mol K)
Rotational constants (GHz): 1.283, 0.211, 0.192

CN(C)C[P@@](C)[C@@H]1C[C@@H]2C[C@H]2CCCS1, C12H24NPS

Vibrational wavenumbers, cm⁻¹: 28, 51, 57, 85, 125, 134, 156, 170, 194, 211, 242, 248, 252, 259, 265, 273, 314, 325, 350, 363, 378, 419, 427, 446, 471, 497, 653, 665, 687, 735, 766, 790, 796, 820, 832, 862, 868, 900, 903, 911, 919, 973, 992, 1025, 1038, 1051, 1067, 1068, 1072, 1101, 1108, 1120, 1126, 1140, 1164, 1182, 1188, 1210, 1234, 1242, 1246, 1276, 1300, 1303, 1306, 1315, 1317, 1329, 1344, 1352, 1388, 1395, 1440, 1450, 1457, 1464, 1468, 1475, 1480, 1482, 1484, 1492, 1497, 1500, 1507, 1515, 1519, 2933, 2940, 2975, 3009, 3014, 3015, 3025, 3033, 3048, 3058, 3059, 3065, 3072, 3075, 3079, 3101, 3117, 3120, 3126, 3130, 3132, 3139, 3148, 3221
Zero-point energy: 216.8 kcal/mol
Entropy at 298.15 K (vibrations below 60 cm^-1 counted as 60): 554.3 J/(mol K)
Rotational constants (GHz): 0.762, 0.305, 0.298

CN(C)C[P@@](C)[C@@H]1C[C@H]2C[C@@H]2CCCS1, C12H24NPS

Vibrational wavenumbers, cm⁻¹: 29, 37, 54, 77, 100, 133, 168, 184, 194, 221, 226, 252, 257, 260, 272, 280, 302, 330, 347, 368, 384, 402, 429, 451, 487, 554, 633, 678, 700, 734, 775, 788, 817, 818, 839, 866, 870, 889, 906, 911, 948, 988, 997, 1000, 1035, 1051, 1063, 1068, 1069, 1103, 1110, 1122, 1128, 1141, 1159, 1188, 1195, 1214, 1235, 1241, 1252, 1266, 1278, 1288, 1303, 1312, 1318, 1334, 1336, 1357, 1389, 1400, 1440, 1459, 1460, 1469, 1470, 1475, 1484, 1484, 1492, 1492, 1497, 1503, 1507, 1517, 1519, 2938, 2943, 2952, 3010, 3016, 3021, 3025, 3026, 3046, 3053, 3060, 3064, 3073, 3076, 3081, 3110, 3111, 3123, 3130, 3131, 3131, 3134, 3148, 3222
Zero-point energy: 217.0 kcal/mol
Entropy at 298.15 K (vibrations below 60 cm^-1 counted as 60): 555.2 J/(mol K)
Rotational constants (GHz): 0.880, 0.277, 0.243